# Isomers, calculated (isolated molecules, 298.15 K)

## C2H4N6O2 (±0.2 kcal/mol)

| isomer | relative enthalpy (kcal/mol) |
| --- | --- |
| NN/C(=N\O)c1nnon1 | 0.0 |
| NN/C(=N/O)c1nnon1 | 1.8 |

## C3H3NO4S (±0.4 kcal/mol)

| isomer | relative enthalpy (kcal/mol) |
| --- | --- |
| O=C(S)CC(=O)[N+](=O)[O-] | 0.0 |
| CSC(=O)C(=O)[N+](=O)[O-] | 8.3 |

## C10H16N2Si (±0.6 kcal/mol)

| isomer | relative enthalpy (kcal/mol) |
| --- | --- |
| C[Si](C)(C)[N@]1C[C@H]1c1ccncc1 | 0.0 |
| C=CCc1nccc([Si](C)(C)C)n1 | 2.4 |
| C[Si](C)(C)[C@H]1N[C@@H]1c1ccncc1 | 13.9 |

## C5H6F3NO2S (±0.2 kcal/mol)

| isomer | relative enthalpy (kcal/mol) |
| --- | --- |
| C[S@](=O)CC(=O)/N=C/C(F)(F)F | 0.0 |
| C[S@](=O)CC(=O)/N=C\C(F)(F)F | 4.3 |

## C4H7NO3S (±0.19 kcal/mol)

| isomer | relative enthalpy (kcal/mol) |
| --- | --- |
| CS(=O)(=O)/C=C/C(N)=O | 0.0 |
| CS(=O)(=O)/C=C\C(N)=O | 2.3 |

## C6H11NO (±0.18 kcal/mol)

| isomer | relative enthalpy (kcal/mol) |
| --- | --- |
| CO[C@H]1N[C@@H]1C1CC1 | 0.0 |
| CO[C@H]1N[C@H]1C1CC1 | 2.0 |